## Conformers, computed (gas phase, atoms numbered as in the SMILES, hydrogens last, ±0.1 kcal/mol)

### O=[N+]([O-])[C@H]1Sc2c(Cc3cnccn3)nnc(F)c21

conformer: shape | energy above the lowest (kcal/mol)
1: O1-N2-C4-S5 82°; C6-C7-C8-C9 52°; C7-C8-C9-C10 116° | 0.00
2: O1-N2-C4-S5 -99°; C6-C7-C8-C9 -50°; C7-C8-C9-C10 -115° | 0.26

### O=[N+]([O-])/C=C/C=C/C(=N/OCOc1nnc[nH]1)C1CCCCC1

1: O1-N2-C4-C5 -178°; C4-C5-C6-C7 -178°; C6-C7-C8-N9 18°; C8-N9-O10-C11 166°; N9-O10-C11-O12 -77°; C8 on C18 equatorial | 0.00
2: O1-N2-C4-C5 -1°; C4-C5-C6-C7 179°; C6-C7-C8-N9 180°; C8-N9-O10-C11 173°; N9-O10-C11-O12 -80°; C8 on C18 equatorial | 0.72
3: O1-N2-C4-C5 0°; C4-C5-C6-C7 -180°; C6-C7-C8-N9 180°; C8-N9-O10-C11 -172°; N9-O10-C11-O12 77°; C8 on C18 equatorial | 1.20
4: O1-N2-C4-C5 -180°; C4-C5-C6-C7 -179°; C6-C7-C8-N9 -19°; C8-N9-O10-C11 172°; N9-O10-C11-O12 -79°; C8 on C18 equatorial | 1.29
5: O1-N2-C4-C5 180°; C4-C5-C6-C7 -180°; C6-C7-C8-N9 -23°; C8-N9-O10-C11 -176°; N9-O10-C11-O12 80°; C8 on C18 equatorial | 1.39

### O=[N+]([O-])/C=C/C=C/C(=N\OCOc1nnc[nH]1)C1CCCCC1

1: O1-N2-C4-C5 -179°; C4-C5-C6-C7 174°; C6-C7-C8-N9 -18°; C8-N9-O10-C11 160°; N9-O10-C11-O12 -79°; C8 on C18 equatorial | 0.00
2: O1-N2-C4-C5 179°; C4-C5-C6-C7 179°; C6-C7-C8-N9 -12°; C8-N9-O10-C11 178°; N9-O10-C11-O12 -82°; C8 on C18 equatorial | 4.24
3: O1-N2-C4-C5 -179°; C4-C5-C6-C7 -180°; C6-C7-C8-N9 176°; C8-N9-O10-C11 175°; N9-O10-C11-O12 -167°; C8 on C18 equatorial | 4.36
4: O1-N2-C4-C5 -180°; C4-C5-C6-C7 -179°; C6-C7-C8-N9 -169°; C8-N9-O10-C11 174°; N9-O10-C11-O12 -77°; C8 on C18 equatorial; hydrogen bond N17-H···O10 2.30 Å | 6.54
5: O1-N2-C4-C5 -180°; C4-C5-C6-C7 -180°; C6-C7-C8-N9 -180°; C8-N9-O10-C11 -179°; N9-O10-C11-O12 -178°; C8 on C18 equatorial | 7.26

### O=[N+]([O-])/C=C/C=C\C(=N\OCOc1nnc[nH]1)C1CCCCC1

1: O1-N2-C4-C5 -8°; C4-C5-C6-C7 173°; C6-C7-C8-N9 -44°; C8-N9-O10-C11 -172°; N9-O10-C11-O12 69°; C8 on C18 equatorial; hydrogen bond N17-H···O1 2.00 Å | 0.00
2: O1-N2-C4-C5 -180°; C4-C5-C6-C7 -173°; C6-C7-C8-N9 34°; C8-N9-O10-C11 -165°; N9-O10-C11-O12 76°; C8 on C18 equatorial | 2.50
3: O1-N2-C4-C5 -175°; C4-C5-C6-C7 35°; C6-C7-C8-N9 -57°; C8-N9-O10-C11 -180°; N9-O10-C11-O12 69°; C8 on C18 equatorial; hydrogen bond N17-H···O1 2.00 Å | 3.36
4: O1-N2-C4-C5 -177°; C4-C5-C6-C7 180°; C6-C7-C8-N9 48°; C8-N9-O10-C11 163°; N9-O10-C11-O12 -63°; hydrogen bond N17-H···O3 2.02 Å | 3.87
5: O1-N2-C4-C5 7°; C4-C5-C6-C7 -173°; C6-C7-C8-N9 44°; C8-N9-O10-C11 171°; N9-O10-C11-O12 -68°; hydrogen bond N17-H···O1 2.01 Å | 4.72

### O=[N+]([O-])C[C@](F)(Cl)c1nnsn1

1: O1-N2-C4-C5 -25°; N2-C4-C5-F6 -59°; C4-C5-C8-N9 37° | 0.00
2: O1-N2-C4-C5 -16°; N2-C4-C5-F6 -60°; C4-C5-C8-N9 -152° | 0.87
3: O1-N2-C4-C5 -145°; N2-C4-C5-F6 174°; C4-C5-C8-N9 145° | 2.05
4: O1-N2-C4-C5 -79°; N2-C4-C5-F6 64°; C4-C5-C8-N9 29° | 2.97

### O=[N+]([O-])CC1CCCCC1

1: O1-N2-C4-C5 111°; N2-C4-C5-C6 -59°; C4 on C5 equatorial | 0.00
2: O1-N2-C4-C5 -89°; N2-C4-C5-C6 63°; C4 on C5 equatorial | 0.90
3: O1-N2-C4-C5 108°; N2-C4-C5-C6 179°; C4 on C5 axial | 1.42
4: O1-N2-C4-C5 -90°; N2-C4-C5-C6 -66°; C4 on C5 axial | 4.58
5: O1-N2-C4-C5 -110°; N2-C4-C5-C6 -172° | 6.11